Calculated positions (Å) and forces (eV/Å, ±0.009), a distorted molecule. Atoms in the order of the SMILES, hydrogens last

CO/C(C[SiH3])=N/CCl

Energy above the relaxed shape: 0.182 eV

atom x y z Fx Fy Fz
C1 1.876 1.180 -1.397 -1.331 1.658 -0.562
O2 0.966 0.107 -1.261 0.267 -0.468 0.265
C3 -0.034 0.292 -0.390 -0.851 -0.257 -0.339
C4 -0.866 -0.948 -0.301 -0.911 -0.305 0.805
Si5 0.102 -2.341 0.563 -0.361 0.503 1.136
N6 -0.188 1.405 0.198 -0.249 0.172 0.245
C7 -1.340 1.568 1.062 0.841 0.101 -0.640
Cl8 -1.120 0.691 2.590 -0.154 -0.153 0.369
H9 2.567 0.903 -2.148 0.792 -0.537 -0.483
H10 2.348 1.450 -0.464 0.055 -0.046 0.198
H11 1.313 2.063 -1.802 0.554 -0.588 0.604
H12 -1.102 -1.327 -1.293 0.095 0.121 -0.218
H13 -1.857 -0.808 0.231 1.318 0.021 -0.504
H14 -0.874 -3.355 1.050 0.152 0.129 -0.134
H15 0.836 -1.779 1.767 -0.300 -0.280 -0.647
H16 1.035 -2.968 -0.346 0.334 -0.186 -0.353
H17 -1.394 2.611 1.300 -0.134 0.354 0.286
H18 -2.275 1.258 0.611 -0.115 -0.240 -0.027

Bond to hydrogen, length, relaxed length, force on H away from its neighbour:
C1–H9 1.057 1.085 1.001
C1–H10 1.080 1.087 0.184
C1–H11 1.123 1.087 -0.958
C4–H12 1.088 1.091 0.136
C4–H13 1.133 1.086 -1.386
Si5–H14 1.489 1.475 -0.231
Si5–H15 1.518 1.472 -0.762
Si5–H16 1.446 1.473 0.518
C7–H17 1.071 1.082 0.415
C7–H18 1.083 1.088 0.179